Calculated reaction thermochemistry (isolated molecules, 298.15 K, machine-learned potential, ±1 kcal/mol):

reaction	type	heat of reaction (kcal/mol)	ΔG (kcal/mol)	log10 K
O=C(NC1CCCCC1)c1cccnc1 + O ⇌ NC1CCCCC1 + O=C(O)c1cccnc1	hydrolysis of the C(=O)-N bond	6.2	4.7	-3.4
O=C(NC1CCCCC1)c1cccnc1 + O[N+](=O)[O-] ⇌ O=C(NC1CCCCC1)c1cncc([N+](=O)[O-])c1 + O	nitration of the aromatic ring with nitric acid	-27.3	-25.7	18.9
O=C(NC1CCCCC1)c1cccnc1 + ClCl ⇌ O=C(NC1CCCCC1)c1cccnc1Cl + Cl	chlorination of the aromatic ring	-29.0	-28.1	20.6
O=C(NC1CCCCC1)c1cccnc1 + O[N+](=O)[O-] ⇌ O=C(NC1CCCCC1)c1cccnc1[N+](=O)[O-] + O	nitration of the aromatic ring with nitric acid	-26.0	-23.9	17.5
O=C(NC1CCCCC1)c1ncccn1 + O[N+](=O)[O-] ⇌ O=C(NC1CCCCC1)c1ncc([N+](=O)[O-])cn1 + O	nitration of the aromatic ring with nitric acid	-25.3	-23.9	17.5
O=C(NC1CCCCC1)c1ncccn1 + C ⇌ Cc1ncccn1 + O=CNC1CCCCC1	exchange of groups with methane	5.0	1.6	-1.2
O=C(NC1CCCCC1)c1ncccn1 + O ⇌ NC1CCCCC1 + O=C(O)c1ncccn1	hydrolysis of the C(=O)-N bond	9.7	8.4	-6.1
O=C(NC1CCCCC1)c1ncccn1 + ClCl ⇌ O=C(NC1CCC(Cl)CC1)c1ncccn1 + Cl	chlorination of a saturated carbon	-32.2	-31.3	22.9
O=C(NC1CCCCC1C=NO)c1ccnnn1 + ClCl ⇌ O=C(NC1(Cl)CCCCC1C=NO)c1ccnnn1 + Cl	chlorination of a saturated carbon	-29.6	-28.5	20.9
O=C(NC1CCCCC1C=NO)c1ccnnn1 + O ⇌ NC1CCCCC1C=NO + O=C(O)c1ccnnn1	hydrolysis of the C(=O)-N bond	12.5	10.7	-7.9
O=C(NC1CCCCC1C=NO)c1ccnnn1 + C ⇌ Cc1ccnnn1 + O=CNC1CCCCC1C=NO	exchange of groups with methane	9.6	5.6	-4.1
O=C(NC1CCCCC1C=NO)c1ccnnn1 + ClCl ⇌ O=C(NC1CCCCC1C=NO)c1cc(Cl)nnn1 + Cl	chlorination of the aromatic ring	-28.4	-27.3	20.0
O=C(NC1CCCCCC1)c1cccc2nnccc12 + C ⇌ Cc1cccc2nnccc12 + O=CNC1CCCCCC1	exchange of groups with methane	6.8	3.7	-2.7
O=C(NC1CCCCCC1)c1cccc2nnccc12 + O[N+](=O)[O-] ⇌ O=C(NC1CCCCCC1)c1cc([N+](=O)[O-])cc2nnccc12 + O	nitration of the aromatic ring with nitric acid	-28.1	-26.6	19.5
O=C(NC1CCCCCC1)c1cccc2nnccc12 + ClCl ⇌ O=C(NC1CCCCCC1)c1cc(Cl)cc2nnccc12 + Cl	chlorination of the aromatic ring	-28.4	-27.7	20.3
O=C(NC1CCCCCC1)c1cccc2nnccc12 + O ⇌ NC1CCCCCC1 + O=C(O)c1cccc2nnccc12	hydrolysis of the C(=O)-N bond	6.4	4.5	-3.3